Electron affinities of radicals (calculated, isolated molecules, 298.15 K, machine-learned potential, ±2 kJ/mol)

radical,anion,electron affinity (kJ/mol)
CCc1cc([S])no1,CCc1cc([S-])no1,259
COc1cc(C[NH])no1,COc1cc(C[NH-])no1,114